Computed positions (Å), displacements from the relaxed shape (Å), forces (eV/Å, ±0.009) and work on the way back, half of force times distance (eV), a distorted molecule. Atoms in the order of the SMILES, hydrogens last

CN(/C=C\CC(=O)O)CC(=O)O

Positions:
C1 1.041 -0.886 -2.261
N2 0.518 -0.556 -0.984
C3 0.217 0.860 -0.849
C4 0.212 1.503 0.310
C5 0.421 0.897 1.637
C6 1.018 1.820 2.677
O7 1.191 3.000 2.475
O8 1.326 1.232 3.803
C9 -0.525 -1.404 -0.412
C10 -1.847 -1.363 -1.176
O11 -2.060 -0.602 -2.108
O12 -2.709 -2.210 -0.707
H13 1.300 -1.961 -2.202
H14 0.280 -0.790 -3.068
H15 1.861 -0.338 -2.472
H16 0.096 1.373 -1.816
H17 -0.056 2.572 0.318
H18 1.097 0.035 1.553
H19 -0.508 0.525 2.116
H20 1.650 1.888 4.351
H21 -0.719 -1.156 0.620
H22 -0.172 -2.397 -0.534
H23 -3.593 -2.068 -1.164

Displacements:
C1 0.038 0.032 0.012
N2 0.010 -0.028 -0.024
C3 -0.027 0.005 -0.002
C4 0.047 -0.008 -0.003
C5 0.012 0.014 -0.008
C6 0.000 -0.022 0.044
O7 -0.017 -0.016 0.011
O8 -0.002 0.017 0.015
C9 -0.006 -0.003 0.040
C10 -0.003 -0.046 0.013
O11 0.032 -0.004 0.010
O12 0.031 -0.035 -0.047
H13 -0.010 0.001 0.040
H14 0.024 0.000 -0.006
H15 -0.017 -0.020 0.041
H16 -0.015 -0.019 -0.036
H17 0.002 0.003 0.022
H18 0.023 0.013 0.005
H19 0.000 0.017 0.005
H20 -0.051 -0.003 -0.018
H21 0.004 0.039 0.023
H22 0.006 0.040 -0.032
H23 -0.038 -0.001 0.003

Forces:
C1 -3.175 -3.260 -0.294
N2 -1.096 2.098 2.008
C3 0.745 -1.208 -1.084
C4 -0.798 1.523 0.223
C5 0.256 -0.967 1.055
C6 -0.414 1.290 -2.354
O7 0.056 -0.116 0.405
O8 -0.815 -2.831 -0.564
C9 0.283 0.665 -1.644
C10 1.188 2.456 -1.461
O11 -0.013 -0.817 0.817
O12 -2.757 -1.082 0.162
H13 0.182 0.477 -0.324
H14 0.440 0.100 0.236
H15 2.618 1.730 -0.613
H16 -0.086 -0.066 0.626
H17 0.266 -0.600 -0.142
H18 -0.216 -0.004 0.052
H19 0.269 0.021 -0.360
H20 1.134 2.097 1.946
H21 0.083 -0.115 0.264
H22 0.276 -1.191 0.470
H23 1.573 -0.199 0.575

Work:
C1 0.114
N2 0.059
C3 0.012
C4 0.025
C5 0.009
C6 0.066
O7 -0.003
O8 0.027
C9 0.035
C10 0.068
O11 -0.006
O12 0.028
H13 0.007
H14 -0.005
H15 0.052
H16 0.010
H17 0.002
H18 0.002
H19 0.001
H20 0.050
H21 -0.001
H22 0.031
H23 0.029

Sum of the work: 0.613 eV. Energy above the relaxed shape: 0.591 eV